Computed conformers (isolated molecules, atoms numbered as in the SMILES, hydrogens last, from a machine-learned potential, ±0.1 kcal/mol):

CC(C)(C)c1ccc(C2CC2)nc1

conformer  shape                               ΔE (kcal/mol)
1          C1-C2-C5-C6 0°; C7-C8-C9-C10 -146°  0.00
2          C1-C2-C5-C6 0°; C7-C8-C9-C10 35°    1.79

CC(C)(C)c1ccc(C=O)cn1

conformer  shape                                 ΔE (kcal/mol)
1          C1-C2-C5-C6 0°; C7-C8-C9-O10 180°     0.00
2          C1-C2-C5-C6 -180°; C7-C8-C9-O10 179°  1.01

CC(C)(C)c1ccc(CN)nc1

conformer  shape                                                      ΔE (kcal/mol)
1          C1-C2-C5-C6 58°; C7-C8-C9-N10 134°; C8-C9-N10-H26 -64°     0.00
2          C1-C2-C5-C6 -180°; C7-C8-C9-N10 -132°; C8-C9-N10-H26 -51°  0.60
3          C1-C2-C5-C6 0°; C7-C8-C9-N10 62°; C8-C9-N10-H26 -65°       3.03

CC(C)(C)c1ccc(Cc2ccccc2)nc1

conformer  shape                                                    ΔE (kcal/mol)
1          C1-C2-C5-C6 59°; C7-C8-C9-C10 -76°; C8-C9-C10-C11 -70°   0.00
2          C1-C2-C5-C6 180°; C7-C8-C9-C10 66°; C8-C9-C10-C11 64°    0.05
3          C1-C2-C5-C6 117°; C7-C8-C9-C10 78°; C8-C9-C10-C11 64°    0.11
4          C1-C2-C5-C6 120°; C7-C8-C9-C10 65°; C8-C9-C10-C11 63°    0.22
5          C1-C2-C5-C6 122°; C7-C8-C9-C10 109°; C8-C9-C10-C11 -68°  0.67